Enthalpies of homolysis (computed, gas phase, 298.15 K, some bonds left out, ±0.5 kcal/mol)

**CN(C)c1ccc(F)s1**

bond	radicals formed	enthalpy of homolysis (kcal/mol)
C-N	methyl radical ([CH3]) + C[N]c1ccc(F)s1	59.8
C-N	C[N]C + Fc1cc[c]s1	98.1
C-H	CN(C)c1[c]cc(F)s1 + hydrogen atom ([H])	115.6
C-H	CN(C)c1c[c]c(F)s1 + hydrogen atom ([H])	117.2
C-F	CN(C)c1cc[c]s1 + fluorine atom ([F])	123.4

**CN(C)c1ccc(N(C)C)s1**

bond	radicals formed	enthalpy of homolysis (kcal/mol)
C-N	methyl radical ([CH3]) + C[N]c1ccc(N(C)C)s1	56.4
C-H	[CH2]N(C)c1ccc(N(C)C)s1 + hydrogen atom ([H])	90.4
C-N	C[N]C + CN(C)c1cc[c]s1	97.0
C-H	CN(C)c1[c]cc(N(C)C)s1 + hydrogen atom ([H])	114.7

**CN(C)c1ccc(S(C)(=O)=O)s1**

bond	radicals formed	enthalpy of homolysis (kcal/mol)
C-N	methyl radical ([CH3]) + C[N]c1ccc(S(C)(=O)=O)s1	64.6
C-S	CN(C)c1ccc([S](=O)=O)s1 + methyl radical ([CH3])	71.6
C-S	CN(C)c1cc[c]s1 + C[S](=O)=O	88.6
C-H	[CH2]N(C)c1ccc(S(C)(=O)=O)s1 + hydrogen atom ([H])	90.8
C-N	C[N]C + CS(=O)(=O)c1cc[c]s1	100.6
C-H	[CH2]S(=O)(=O)c1ccc(N(C)C)s1 + hydrogen atom ([H])	103.2
C-H	CN(C)c1[c]cc(S(C)(=O)=O)s1 + hydrogen atom ([H])	115.9
C-H	CN(C)c1c[c]c(S(C)(=O)=O)s1 + hydrogen atom ([H])	116.6